**Isomers of C8H13NO3, calculated (isolated molecules, 298.15 K, from a machine-learned potential, ±0.9 kJ/mol)**

isomer: enthalpy above the lowest of these (kJ/mol)
- CC[C@@H]1C(=O)OC[C@@H]1NC(C)=O: 0.0
- CC[C@@H]1C(=O)OC[C@H]1NC(C)=O: 2.1